# Enthalpies of isomers (computed, isolated molecules, 298.15 K)

## C11H11NO4 (±1.1 kJ/mol)

{"isomer": "O=C1O[C@@H](Cc2ccccc2)C[C@@H]1[N+](=O)[O-]", "relative_enthalpy_kj_per_mol": 0}
{"isomer": "O=C1O[C@@H](Cc2ccccc2)C[C@H]1[N+](=O)[O-]", "relative_enthalpy_kj_per_mol": 6}

## C7H9Br (±1.5 kJ/mol)

{"isomer": "BrC1=C[C@@H]2CC[C@H]1C2", "relative_enthalpy_kj_per_mol": 0}
{"isomer": "C=C[C@@H](Br)CC#CC", "relative_enthalpy_kj_per_mol": 130}
{"isomer": "C=CCC(=C)/C=C/Br", "relative_enthalpy_kj_per_mol": 90}
{"isomer": "C=C(C)[C@@H]1[C@H]2[C@@H](Br)[C@@H]12", "relative_enthalpy_kj_per_mol": 179}
{"isomer": "C#CC[C@@H]1CC[C@H]1Br", "relative_enthalpy_kj_per_mol": 151}
{"isomer": "BrC=C=CC1CCC1", "relative_enthalpy_kj_per_mol": 171}

## C7H10F3NO2 (±1 kJ/mol)

{"isomer": "C=CC/N=C(/COC(F)(F)F)OC", "relative_enthalpy_kj_per_mol": 13}
{"isomer": "C=CC/N=C(\\COC(F)(F)F)OC", "relative_enthalpy_kj_per_mol": 0}

## C6H14Si (±0.7 kJ/mol)

{"isomer": "CC[C@@H]1CC[C@H]1[SiH3]", "relative_enthalpy_kj_per_mol": 0}
{"isomer": "CC[C@@H]1CC[C@@H]1[SiH3]", "relative_enthalpy_kj_per_mol": 3}

## C8H14O2 (±1.9 kJ/mol)

{"isomer": "CC(C)[C@@H]1CC[C@@H](O)C1=O", "relative_enthalpy_kj_per_mol": 0}
{"isomer": "CCOC(=O)CC1CCC1", "relative_enthalpy_kj_per_mol": 48}
{"isomer": "C=CO[C@@H](/C=C\\O)C(C)C", "relative_enthalpy_kj_per_mol": 139}

## C12H11BO3 (±1.1 kJ/mol)

{"isomer": "OB(O)/C=C\\c1cccc(-c2ccco2)c1", "relative_enthalpy_kj_per_mol": 8}
{"isomer": "OB(O)/C=C/c1cccc(-c2ccco2)c1", "relative_enthalpy_kj_per_mol": 0}